Conformers of COC(=O)[C@H](N)c1cccnc1, computed (gas phase, atoms numbered as in the SMILES, hydrogens last, ±0.4 kJ/mol)

conformer: shape | relative energy (kJ/mol)
- 1: C1-O2-C3-O4 2°; O2-C3-C5-N6 -149°; C3-C5-N6-H17 -160°; C3-C5-C7-C8 63° | 0.0
- 2: C1-O2-C3-O4 0°; O2-C3-C5-N6 168°; C3-C5-N6-H17 156°; C3-C5-C7-C8 82° | 0.9
- 3: C1-O2-C3-O4 2°; O2-C3-C5-N6 -155°; C3-C5-N6-H17 -36°; C3-C5-C7-C8 -110° | 2.3
- 4: C1-O2-C3-O4 2°; O2-C3-C5-N6 -163°; C3-C5-N6-H17 53°; C3-C5-C7-C8 -151° | 3.0
- 5: C1-O2-C3-O4 1°; O2-C3-C5-N6 169°; C3-C5-N6-H17 156°; C3-C5-C7-C8 -95° | 4.2